# Calculated conformers (gas phase, atoms numbered as in the SMILES, hydrogens last, ±0.4 kJ/mol)

## CC(=O)[C@H]1C[C@H](O[C@H]2CC[C@@H]3COC[C@@H](CO)[C@H]32)N[C@@H]1[N+](=O)[O-]

| conformer | shape | ΔE (kJ/mol) |
| --- | --- | --- |
| 1 | C1-C2-C4-C5 71°; C5-C6-O7-C8 84°; C6-O7-C8-C9 81°; C14-C15-C16-O17 -58°; C15-C16-O17-H44 175°; C10 on C11 equatorial; C16 on C15 axial; C8 on C18 equatorial | 0.00 |
| 2 | C1-C2-C4-C5 160°; C5-C6-O7-C8 144°; C6-O7-C8-C9 72°; C14-C15-C16-O17 64°; C15-C16-O17-H44 -43°; C10 on C11 equatorial; C16 on C15 axial; C8 on C18 equatorial; hydrogen bond O17-H···O13 2.13 Å | 2.04 |
| 3 | C1-C2-C4-C5 164°; C5-C6-O7-C8 175°; C6-O7-C8-C9 153°; C14-C15-C16-O17 -68°; C15-C16-O17-H44 -73°; C10 on C11 equatorial; C16 on C15 axial; C8 on C18 equatorial | 10.00 |
| 4 | C1-C2-C4-C5 119°; C5-C6-O7-C8 91°; C6-O7-C8-C9 84°; C14-C15-C16-O17 61°; C15-C16-O17-H44 65°; hydrogen bond O17-H···O7 1.91 Å | 13.34 |
| 5 | C1-C2-C4-C5 -176°; C5-C6-O7-C8 82°; C6-O7-C8-C9 81°; C14-C15-C16-O17 -55°; C15-C16-O17-H44 169° | 21.52 |

## CC(=O)[C@H]1C[C@H](O[C@@H]2CC[C@H]3COC[C@H](CO)[C@H]32)N[C@@H]1[N+](=O)[O-]

| conformer | shape | ΔE (kJ/mol) |
| --- | --- | --- |
| 1 | C1-C2-C4-C5 110°; C5-C6-O7-C8 180°; C6-O7-C8-C9 -104°; C14-C15-C16-O17 178°; C15-C16-O17-H44 87°; C10 on C11 axial; C16 on C15 equatorial; C8 on C18 equatorial; hydrogen bond O17-H···O23 2.07 Å | 0.00 |
| 2 | C1-C2-C4-C5 112°; C5-C6-O7-C8 178°; C6-O7-C8-C9 -149°; C14-C15-C16-O17 169°; C15-C16-O17-H44 -76°; C10 on C11 axial; C16 on C15 equatorial; C8 on C18 equatorial; hydrogen bond N19-H···O17 2.16 Å | 6.00 |
| 3 | C1-C2-C4-C5 73°; C5-C6-O7-C8 157°; C6-O7-C8-C9 -154°; C14-C15-C16-O17 64°; C15-C16-O17-H44 -178°; C10 on C11 axial; C16 on C15 equatorial; C8 on C18 equatorial | 8.14 |
| 4 | C1-C2-C4-C5 113°; C5-C6-O7-C8 -169°; C6-O7-C8-C9 -65°; C14-C15-C16-O17 -78°; C15-C16-O17-H44 -68°; hydrogen bond O17-H···O7 2.11 Å | 13.78 |
| 5 | C1-C2-C4-C5 -80°; C5-C6-O7-C8 68°; C6-O7-C8-C9 -108°; C14-C15-C16-O17 61°; C15-C16-O17-H44 66°; C10 on C11 axial; C16 on C15 equatorial; C8 on C18 equatorial | 24.33 |

## C=Cc1nc(SC)nnc1O

| conformer | shape | ΔE (kJ/mol) |
| --- | --- | --- |
| 1 | C1-C2-C3-N4 0°; N4-C5-S6-C7 180°; N9-C10-O11-H18 0° | 0.00 |
| 2 | C1-C2-C3-N4 -180°; N4-C5-S6-C7 180°; N9-C10-O11-H18 0° | 1.76 |
| 3 | C1-C2-C3-N4 0°; N4-C5-S6-C7 0°; N9-C10-O11-H18 0° | 4.20 |
| 4 | C1-C2-C3-N4 -180°; N4-C5-S6-C7 0°; N9-C10-O11-H18 0° | 5.94 |
| 5 | C1-C2-C3-N4 -145°; N4-C5-S6-C7 -180°; N9-C10-O11-H18 -169° | 27.54 |

## O[C@H](C1CCOCC1)[C@H]1CCCC[C@H]2OCCCC[C@H]2O1

| conformer | shape | ΔE (kJ/mol) |
| --- | --- | --- |
| 1 | H22-O1-C2-C3 84°; O1-C2-C3-C4 177°; O1-C2-C9-C10 -68°; C2 on C3 equatorial; hydrogen bond O1-H···O21 2.14 Å | 0.00 |
| 2 | H22-O1-C2-C3 81°; O1-C2-C3-C4 54°; O1-C2-C9-C10 -66°; C2 on C3 equatorial; hydrogen bond O1-H···O21 2.14 Å | 3.17 |
| 3 | H22-O1-C2-C3 -72°; O1-C2-C3-C4 63°; O1-C2-C9-C10 175°; C2 on C3 equatorial | 9.26 |
| 4 | H22-O1-C2-C3 73°; O1-C2-C3-C4 -180°; O1-C2-C9-C10 -59°; C2 on C3 axial | 13.37 |
| 5 | H22-O1-C2-C3 53°; O1-C2-C3-C4 58°; O1-C2-C9-C10 178°; C2 on C3 equatorial | 14.02 |